Deprotonation enthalpies of CC#CC(N)CN, computed (isolated molecules, 298.15 K, ±0.019 eV):

| ion formed | atom | deprotonation enthalpy (eV) |
| --- | --- | --- |
| CC#CC([NH-])CN | N | 16.763 |
| CC#CC(N)C[NH-] | N | 16.866 |